Bond strengths, calculated (isolated molecules, 298.15 K, machine-learned potential, ±0.6 kcal/mol):

C=Cc1ccc(CN)c(OC)c1

bond: radicals formed, bond dissociation enthalpy (kcal/mol)
C-C: [CH]=C + COc1c[c]ccc1CN, 116.1
C-C: C=Cc1cc[c]c(OC)c1 + [CH2]N, 96.6
C-N: [CH2]c1ccc(C=C)cc1OC + [NH2], 71.9
C-O: C=Cc1c[c]c(CN)cc1 + C[O], 102.7
C-O: C=Cc1ccc(CN)c([O])c1 + [CH3], 63.3
C-H: [CH]=Cc1ccc(CN)c(OC)c1 + [H], 110.8
C-H: C=[C]c1ccc(CN)c(OC)c1 + [H], 103.2
C-H: C=Cc1[c]cc(CN)c(OC)c1 + [H], 113.3
C-H: C=Cc1c[c]c(CN)c(OC)c1 + [H], 112.6
C-H: C=Cc1ccc([CH]N)c(OC)c1 + [H], 79.0
N-H: C=Cc1ccc(C[NH])c(OC)c1 + [H], 100.6
C-H: [CH2]Oc1cc(C=C)ccc1CN + [H], 97.7
C-H: C=Cc1[c]c(OC)c(CN)cc1 + [H], 111.9

C=Cc1ccc(NC(C)=O)c(OC)c1

C-C: [CH]=C + COc1c[c]ccc1NC(C)=O, 116.8
C-N: C=Cc1cc[c]c(OC)c1 + CC([NH])=O, 111.6
C-N: C=Cc1ccc([NH])c(OC)c1 + C[C]=O, 80.3
C-C: C=Cc1ccc(N[C]=O)c(OC)c1 + [CH3], 88.1
C-O: C=Cc1c[c]c(NC(C)=O)cc1 + C[O], 103.5
C-O: C=Cc1ccc(NC(C)=O)c([O])c1 + [CH3], 57.4
C-H: [CH]=Cc1ccc(NC(C)=O)c(OC)c1 + [H], 110.7
C-H: C=[C]c1ccc(NC(C)=O)c(OC)c1 + [H], 102.9
C-H: C=Cc1[c]cc(NC(C)=O)c(OC)c1 + [H], 113.7
C-H: C=Cc1c[c]c(NC(C)=O)c(OC)c1 + [H], 113.7
N-H: C=Cc1ccc([N]C(C)=O)c(OC)c1 + [H], 96.0
C-H: [CH2]C(=O)Nc1ccc(C=C)cc1OC + [H], 97.8
C-H: [CH2]Oc1cc(C=C)ccc1NC(C)=O + [H], 98.2
C-H: C=Cc1[c]c(OC)c(NC(C)=O)cc1 + [H], 112.4

C=Cc1ccc(S(C)(=O)=O)cc1C(N)=O

C-C: [CH]=C + CS(=O)(=O)c1cc[c]c(C(N)=O)c1, 113.3
C-S: C=Cc1cc[c]cc1C(N)=O + C[S](=O)=O, 83.3
C-S: C=Cc1ccc([S](=O)=O)cc1C(N)=O + [CH3], 72.2
C-C: C=Cc1[c]cc(S(C)(=O)=O)cc1 + N[C]=O, 98.0
C-N: C=Cc1ccc(S(C)(=O)=O)cc1[C]=O + [NH2], 98.1
C-H: [CH]=Cc1ccc(S(C)(=O)=O)cc1C(N)=O + [H], 110.5
C-H: C=[C]c1ccc(S(C)(=O)=O)cc1C(N)=O + [H], 102.0
C-H: C=Cc1[c]cc(S(C)(=O)=O)cc1C(N)=O + [H], 112.4
C-H: C=Cc1c[c]c(S(C)(=O)=O)cc1C(N)=O + [H], 114.5
C-H: [CH2]S(=O)(=O)c1ccc(C=C)c(C(N)=O)c1 + [H], 104.3
C-H: C=Cc1ccc(S(C)(=O)=O)[c]c1C(N)=O + [H], 113.0
N-H: C=Cc1ccc(S(C)(=O)=O)cc1C([NH])=O + [H], 111.8

C=Cc1ccc(S)c(C=C)c1

C-C: [CH]=C + C=Cc1c[c]ccc1S, 116.4
C-S: C=Cc1[c]ccc(C=C)c1 + [SH], 87.1
C-C: C=Cc1c[c]c(S)cc1 + [CH]=C, 115.6
C-H: [CH]=Cc1ccc(S)c(C=C)c1 + [H], 111.0
C-H: C=[C]c1ccc(S)c(C=C)c1 + [H], 103.0
C-H: C=Cc1[c]cc(S)c(C=C)c1 + [H], 112.4
C-H: C=Cc1c[c]c(S)c(C=C)c1 + [H], 113.3
S-H: C=Cc1ccc([S])c(C=C)c1 + [H], 78.9
C-H: C=[C]c1cc(C=C)ccc1S + [H], 101.0
C-H: [CH]=Cc1cc(C=C)ccc1S + [H], 111.3
C-H: C=Cc1[c]c(C=C)c(S)cc1 + [H], 112.0

C=Cc1ccc(S)c(Cc2ccccc2)c1

C-C: [CH]=C + Sc1cc[c]cc1Cc1ccccc1, 116.5
C-S: C=Cc1cc[c]c(Cc2ccccc2)c1 + [SH], 89.7
C-C: C=Cc1c[c]c(S)cc1 + [CH2]c1ccccc1, 92.5
C-C: [CH2]c1cc(C=C)ccc1S + [c]1ccccc1, 91.9
C-H: [CH]=Cc1ccc(S)c(Cc2ccccc2)c1 + [H], 110.9
C-H: C=[C]c1ccc(S)c(Cc2ccccc2)c1 + [H], 102.8
C-H: C=Cc1[c]cc(S)c(Cc2ccccc2)c1 + [H], 112.4
C-H: C=Cc1c[c]c(S)c(Cc2ccccc2)c1 + [H], 113.2
S-H: C=Cc1ccc([S])c(Cc2ccccc2)c1 + [H], 80.2
C-H: C=Cc1ccc(S)c([CH]c2ccccc2)c1 + [H], 84.1
C-H: C=Cc1ccc(S)c(Cc2[c]cccc2)c1 + [H], 112.7
C-H: C=Cc1ccc(S)c(Cc2c[c]ccc2)c1 + [H], 112.5
C-H: C=Cc1ccc(S)c(Cc2cc[c]cc2)c1 + [H], 113.0
C-H: C=Cc1[c]c(Cc2ccccc2)c(S)cc1 + [H], 111.8

CC(=O)Nc1cc(C2CC2)ccc1N

C-C: [CH3] + Nc1ccc(C2CC2)cc1N[C]=O, 88.6
C-N: C[C]=O + [NH]c1cc(C2CC2)ccc1N, 77.2
C-N: CC([NH])=O + Nc1[c]cc(C2CC2)cc1, 111.2
C-C: CC(=O)Nc1c[c]ccc1N + [CH]1CC1, 113.2
C-N: CC(=O)Nc1[c]ccc(C2CC2)c1 + [NH2], 104.8
C-H: [CH2]C(=O)Nc1cc(C2CC2)ccc1N + [H], 98.5
N-H: CC(=O)[N]c1cc(C2CC2)ccc1N + [H], 90.1
C-H: CC(=O)Nc1[c]c(C2CC2)ccc1N + [H], 113.1
C-H: CC(=O)Nc1cc([C]2CC2)ccc1N + [H], 98.1
C-H: CC(=O)Nc1cc(C2[CH]C2)ccc1N + [H], 107.9
C-H: CC(=O)Nc1cc(C2CC2)[c]cc1N + [H], 112.3
C-H: CC(=O)Nc1cc(C2CC2)c[c]c1N + [H], 112.9
N-H: CC(=O)Nc1cc(C2CC2)ccc1[NH] + [H], 82.7

CC(=O)Nc1cc(CN)ccc1C=O

C-C: [CH3] + NCc1ccc(C=O)c(N[C]=O)c1, 89.0
C-N: C[C]=O + [NH]c1cc(CN)ccc1C=O, 87.7
C-N: CC([NH])=O + NCc1c[c]c(C=O)cc1, 115.0
C-C: CC(=O)Nc1c[c]ccc1C=O + [CH2]N, 95.9
C-N: [CH2]c1ccc(C=O)c(NC(C)=O)c1 + [NH2], 72.8
C-C: CC(=O)Nc1[c]ccc(CN)c1 + [CH]=O, 104.9
C-H: [CH2]C(=O)Nc1cc(CN)ccc1C=O + [H], 97.6
N-H: CC(=O)[N]c1cc(CN)ccc1C=O + [H], 102.4
C-H: CC(=O)Nc1[c]c(CN)ccc1C=O + [H], 112.1
C-H: CC(=O)Nc1cc([CH]N)ccc1C=O + [H], 77.4
N-H: CC(=O)Nc1cc(C[NH])ccc1C=O + [H], 101.0
C-H: CC(=O)Nc1cc(CN)[c]cc1C=O + [H], 114.0
C-H: CC(=O)Nc1cc(CN)c[c]c1C=O + [H], 112.9
C-H: CC(=O)Nc1cc(CN)ccc1[C]=O + [H], 92.3

CC(=O)Nc1cc(CO)ccc1C(N)=O

C-C: [CH3] + NC(=O)c1ccc(CO)cc1N[C]=O, 88.8
C-N: C[C]=O + [NH]c1cc(CO)ccc1C(N)=O, 83.8
C-N: CC([NH])=O + NC(=O)c1[c]cc(CO)cc1, 116.3
C-C: CC(=O)Nc1c[c]ccc1C(N)=O + [CH2]O, 99.6
C-O: [CH2]c1ccc(C(N)=O)c(NC(C)=O)c1 + [OH], 81.3
C-C: CC(=O)Nc1[c]ccc(CO)c1 + N[C]=O, 105.3
C-N: CC(=O)Nc1cc(CO)ccc1[C]=O + [NH2], 98.7
C-H: [CH2]C(=O)Nc1cc(CO)ccc1C(N)=O + [H], 97.7
N-H: CC(=O)[N]c1cc(CO)ccc1C(N)=O + [H], 99.0
C-H: CC(=O)Nc1[c]c(CO)ccc1C(N)=O + [H], 112.5
C-H: CC(=O)Nc1cc([CH]O)ccc1C(N)=O + [H], 82.0
O-H: CC(=O)Nc1cc(C[O])ccc1C(N)=O + [H], 104.7
C-H: CC(=O)Nc1cc(CO)[c]cc1C(N)=O + [H], 114.5
C-H: CC(=O)Nc1cc(CO)c[c]c1C(N)=O + [H], 109.6
N-H: CC(=O)Nc1cc(CO)ccc1C([NH])=O + [H], 111.2